Calculated conformers of CP(C)/C=C\C=C/CCO (isolated molecules, atoms numbered as in the SMILES, hydrogens last, ±0.004 eV)

conformer	shape	energy above the lowest (eV)
1	C1-P2-C4-C5 -130°; C4-C5-C6-C7 179°; C6-C7-C8-C9 -97°; C7-C8-C9-O10 65°; C8-C9-O10-H25 -56°	0.000
2	C1-P2-C4-C5 -175°; C4-C5-C6-C7 -173°; C6-C7-C8-C9 -99°; C7-C8-C9-O10 64°; C8-C9-O10-H25 -55°	0.021
3	C1-P2-C4-C5 -126°; C4-C5-C6-C7 178°; C6-C7-C8-C9 103°; C7-C8-C9-O10 176°; C8-C9-O10-H25 179°	0.072
4	C1-P2-C4-C5 -133°; C4-C5-C6-C7 -178°; C6-C7-C8-C9 88°; C7-C8-C9-O10 177°; C8-C9-O10-H25 179°	0.073
5	C1-P2-C4-C5 -177°; C4-C5-C6-C7 -174°; C6-C7-C8-C9 -95°; C7-C8-C9-O10 -59°; C8-C9-O10-H25 68°	0.091